One bond to hydrogen stretched or pressed: calculated positions (Å) and forces (eV/Å, ±0.009); atoms in the order of the SMILES, hydrogens last

molecule            bond    relaxed length (Å)  length (Å)  force on H, away from its neighbour (eV/Å)  energy above the relaxed shape (eV)
C#CC/C=C/N(C)CC#CC  C8–H20  1.090               1.199       -2.604                                      0.158

## C#CC/C=C/N(C)CC#CC

atom  x (Å)   y (Å)   z (Å)   Fx (eV/Å)  Fy (eV/Å)  Fz (eV/Å)
C1    2.638   -2.708  1.537   -0.008     0.019      -0.049
C2    2.517   -2.266  0.421   0.008      -0.026     0.078
C3    2.366   -1.724  -0.926  0.003      0.005      -0.044
C4    1.609   -0.422  -0.999  0.012      -0.010     -0.009
C5    1.174   0.244   0.076   0.008      0.000      0.001
N6    0.556   1.490   0.088   0.013      -0.075     0.161
C7    0.170   2.031   -1.196  -0.047     0.037      -0.012
C8    -0.451  1.649   1.127   0.889      -0.708     1.972
C9    -1.694  0.904   0.870   0.133      0.022      0.087
C10   -2.686  0.269   0.609   -0.014     -0.012     0.003
C11   -3.885  -0.508  0.311   0.002      -0.028     -0.020
H12   2.746   -3.107  2.514   0.003      0.002      -0.004
H13   1.861   -2.472  -1.543  0.010      0.011      0.007
H14   3.362   -1.600  -1.361  -0.019     -0.004     0.008
H15   1.450   -0.035  -1.996  -0.004     -0.004     -0.004
H16   1.329   -0.176  1.063   -0.003     0.009      -0.006
H17   -0.552  1.391   -1.719  0.006      0.005      0.005
H18   1.054   2.145   -1.820  0.011      -0.001     -0.001
H19   -0.276  3.012   -1.046  0.005      -0.015     -0.004
H20   0.026   1.287   2.166   -1.037     0.795      -2.253
H21   -0.674  2.712   1.226   0.041      -0.052     0.075
H22   -4.244  -1.019  1.203   0.007      0.009      -0.007
H23   -4.681  0.133   -0.060  -0.010     0.004      -0.003
H24   -3.672  -1.261  -0.448  -0.006     0.019      0.019